Computed geometry (gas phase, Å, at the energy minimum)

34
C11H16N2O3S2
C 0.6181 -0.5906 2.9441
H 2.3350 -0.0484 -0.7630
H 1.5624 1.9522 -1.3005
H 1.7983 -0.8727 1.2182
C -0.1696 0.6248 -1.7311
H -0.0989 0.1240 3.3435
H -0.2567 -1.8326 0.6781
H 2.0029 -0.8644 -2.2896
H -0.0126 -2.7983 -1.3961
O 0.1824 -1.9158 3.1287
N 0.0711 2.8636 -2.3837
H -1.4781 -1.8704 -1.7103
H 2.0874 -1.7987 -0.7971
H -2.0747 1.8435 1.6543
H -2.1427 0.1350 -2.5928
C -1.3376 0.8302 -2.4262
C -0.3971 -1.8635 -1.8060
O -2.6784 -0.6469 -0.2221
H 1.5538 -0.4712 3.4878
C 1.7644 -0.8497 -1.2266
S -1.8125 -0.1920 0.8185
H 2.0122 3.2880 1.4083
C -0.1456 -0.7671 0.4522
C 1.3149 1.1309 1.3714
H -2.0337 1.8631 -0.0519
N -1.7208 1.4311 0.8053
C 0.2463 -0.6794 -1.0704
H -0.7745 -1.8979 3.0263
C 1.6981 2.2733 1.4112
C 0.5949 1.8278 -1.7601
C 0.9192 -0.2738 1.4609
S -1.3943 2.4274 -2.9948
O -2.0994 -0.5588 2.1762
H -0.1342 -1.8226 -2.8626
SMILES: C#C[C@@H](CO)[C@H](C(C)(C)c1cnsc1)S(N)(=O)=O

29
C10H17NO
C 0.4968 0.1163 1.1917
H -1.6017 1.4836 1.6923
C 0.2257 -1.7520 -0.5049
H -0.4397 0.0781 -2.1348
C -0.2829 -0.3712 -0.0458
C -0.2733 0.6278 -1.2053
C 2.7472 -1.6950 -1.3886
H -2.0141 3.3945 0.0490
H -0.8652 3.0175 2.1011
H 1.1403 2.0273 0.9223
H 0.7772 -2.5608 1.4277
C -1.3554 1.7008 -1.0901
H -1.3287 -0.5255 0.2409
H 3.7489 -1.6782 -1.7407
H 1.5474 -0.1567 1.0720
H 1.3311 -4.0744 -0.2613
H -0.8971 -2.8701 0.9472
H -0.4112 -2.0879 -1.3279
O 0.4388 -4.1083 0.0940
H -2.3128 1.2006 -0.9143
C 1.6019 -1.6967 -1.0080
N 0.4647 1.5375 1.4914
C -1.1343 2.7485 -0.0061
H 0.1308 -0.4233 2.0684
H -0.2977 3.3950 -0.2915
H -1.4505 2.2122 -2.0501
H 0.7157 1.0855 -1.2990
C 0.1297 -2.8206 0.5869
C -0.8316 2.1952 1.3836
SMILES: C#C[C@@H](CO)[C@@H]1CCCCNC1

20
C8H8N2O2
C 0.4273 1.1276 -2.7936
C 2.3725 0.6978 1.7328
N -0.6366 1.7892 -3.2258
H 1.2682 1.1236 -3.4734
H 1.4289 -0.0288 -1.2761
C 0.5171 0.4698 -1.5643
O -1.2791 -2.4563 1.7364
H 0.5320 -2.1945 2.5851
C 1.4525 0.0125 1.3659
H -2.6057 1.3210 -0.6705
H 3.1818 1.3078 2.0509
C -0.2528 -1.5859 2.1427
H 0.6343 -1.5433 0.1949
H -0.5963 -0.8622 2.8858
N -1.7170 1.8442 -2.4375
C 0.3249 -0.8258 0.9589
C -1.7036 1.2412 -1.2617
C -0.6043 0.5260 -0.7676
H -1.9855 -1.9205 1.3675
O -0.7588 -0.0434 0.4494
SMILES: C#C[C@@H](CO)Oc1ccnnc1